Distorted molecules, calculated positions (Å) and forces (meV/Å, ±9). Atoms in the order of the SMILES, hydrogens last

C[C@H](CN(C)C)OC(=O)C[SiH3]:

Energy above the relaxed shape: 299 meV

C1: at (2.233, -2.074, -0.371); force (24, -7, -23)
C2: at (1.372, -0.863, -0.665); force (-2, 2, -2)
C3: at (1.402, 0.156, 0.472); force (-46, -5, 10)
N4: at (0.322, 1.123, 0.388); force (25, 6, 25)
C5: at (0.221, 1.873, 1.627); force (-15, 1, -33)
C6: at (0.490, 2.021, -0.740); force (-43, -10, 5)
O7: at (0.020, -1.224, -1.015); force (-93, -47, 42)
C8: at (-0.810, -1.593, -0.021); force (128, 117, 17)
O9: at (-0.452, -1.912, 1.086); force (-37, -8, -4)
C10: at (-2.233, -1.520, -0.466); force (-10, -803, 225)
Si11: at (-2.984, 0.135, -0.193); force (1587, 2223, -2564)
H12: at (1.891, -2.579, 0.528); force (-2, -6, 12)
H13: at (2.203, -2.769, -1.208); force (2, 7, 12)
H14: at (3.267, -1.756, -0.229); force (-18, -5, 2)
H15: at (1.723, -0.392, -1.582); force (1, 5, -7)
H16: at (1.312, -0.366, 1.421); force (12, 1, 4)
H17: at (2.389, 0.645, 0.445); force (35, 10, 0)
H18: at (1.129, 2.456, 1.840); force (-2, 5, 10)
H19: at (-0.622, 2.562, 1.566); force (19, -14, -3)
H20: at (0.045, 1.185, 2.452); force (7, 4, 9)
H21: at (0.461, 1.462, -1.674); force (-6, 4, 10)
H22: at (1.438, 2.578, -0.688); force (23, 2, 6)
H23: at (-0.329, 2.738, -0.755); force (9, -21, -7)
H24: at (-2.320, -1.810, -1.512); force (-76, 128, 19)
H25: at (-2.828, -2.191, 0.151); force (118, -331, -19)
H26: at (-2.745, 0.726, 1.084); force (-19, 77, 964)
H27: at (-2.293, 1.142, -1.257); force (-807, -1093, 1209)
H28: at (-4.366, 0.153, -0.588); force (-813, -237, 83)

C[Si](C)(C)[C@H]1C(=O)OC[C@H]1CC(=O)O:

Energy above the relaxed shape: 360 meV

C1: at (0.749, 2.121, -0.040); force (32, -13, -26)
Si2: at (0.642, 0.578, 1.009); force (-20, 93, -22)
C3: at (2.156, 0.483, 2.085); force (28, -19, -27)
C4: at (-0.898, 0.616, 2.070); force (633, 5142, -3042)
C5: at (0.640, -0.988, -0.090); force (30, 8, -4)
C6: at (0.635, -2.195, 0.815); force (46, -24, 36)
O7: at (1.511, -2.608, 1.520); force (-40, 19, -31)
O8: at (-0.582, -2.807, 0.767); force (1, -9, 8)
C9: at (-1.451, -2.104, -0.124); force (5, 2, -29)
C10: at (-0.536, -1.286, -1.032); force (-22, -22, 12)
C11: at (-1.267, -0.125, -1.675); force (19, 33, -6)
C12: at (-0.413, 0.620, -2.663); force (-88, -9, 22)
O13: at (0.698, 0.312, -3.002); force (65, -11, -18)
O14: at (-1.055, 1.700, -3.152); force (34, 15, -29)
H15: at (-0.173, 2.362, -0.568); force (2, 3, 4)
H16: at (0.981, 2.969, 0.608); force (-2, -6, 5)
H17: at (1.551, 2.039, -0.776); force (-15, 7, 8)
H18: at (2.143, -0.404, 2.715); force (1, -6, 8)
H19: at (3.063, 0.442, 1.480); force (-18, 4, 8)
H20: at (2.218, 1.367, 2.722); force (-6, 13, 10)
H21: at (-1.805, 0.782, 1.488); force (26, 86, -48)
H22: at (-1.002, -0.205, 2.559); force (-670, -5378, 3195)
H23: at (-0.824, 1.426, 2.797); force (11, 77, -70)
H24: at (1.593, -0.963, -0.620); force (-12, 4, 7)
H25: at (-2.113, -1.464, 0.463); force (-5, 5, 1)
H26: at (-2.046, -2.839, -0.661); force (-4, 4, 3)
H27: at (-0.169, -1.936, -1.828); force (0, -2, 2)
H28: at (-1.639, 0.587, -0.937); force (-1, -4, 0)
H29: at (-2.146, -0.482, -2.218); force (-4, -3, -3)
H30: at (-0.451, 2.116, -3.780); force (-25, -11, 25)

C#Cc1ccc(OC(F)(F)F)cc1:

Energy above the relaxed shape: 9275 meV

C1: at (3.510, -0.064, -2.593); force (7550, -241, -6135)
C2: at (2.640, 0.129, -1.838); force (-2503, -357, 928)
C3: at (1.497, 0.101, -1.029); force (6961, 3523, 731)
C4: at (1.664, 0.759, 0.132); force (-3273, 1090, 5604)
C5: at (0.515, 0.698, 1.125); force (11490, 4561, -1283)
C6: at (-0.506, 0.153, 0.675); force (-11081, -2773, 2443)
O7: at (-1.591, 0.331, 1.802); force (1517, -906, -1074)
C8: at (-2.724, -0.343, 1.663); force (-1969, 26810, 2591)
F9: at (-3.584, 0.263, 0.676); force (1191, 972, -3437)
F10: at (-3.580, 0.049, 2.590); force (100, 348, 5106)
F11: at (-2.844, -1.372, 1.478); force (-5, -27393, -4242)
C12: at (-0.894, -0.515, -0.420); force (13004, 5798, 707)
C13: at (0.456, -0.552, -1.225); force (-11973, -3661, 920)
H14: at (4.523, -0.063, -3.426); force (-3931, -95, 3266)
H15: at (2.527, 1.294, 0.494); force (239, -62, -543)
H16: at (0.778, 1.310, 1.971); force (-1098, -422, 499)
H17: at (-1.575, -1.074, -0.678); force (-7050, -5146, -2310)
H18: at (0.049, -1.165, -1.906); force (832, -2045, -3772)